# Electron affinities of radicals (computed, gas phase, 298.15 K, ±0.02 eV)

| radical | anion | electron affinity (eV) |
| --- | --- | --- |
| N#C[C](O)C[SiH3] | N#C[C-](O)C[SiH3] | 1.186 |
| N#C[C](O)Cc1ccco1 | N#C[C-](O)Cc1ccco1 | 1.281 |
| N#CC([O])Cc1ccco1 | N#CC([O-])Cc1ccco1 | 3.070 |
| N#C[CH]C(O)CCc1ccccc1 | N#C[CH-]C(O)CCc1ccccc1 | 2.057 |
| N#CCC([O])CCc1ccccc1 | N#CCC([O-])CCc1ccccc1 | 2.835 |